Computed reaction enthalpies from bond strengths (gas phase, 298.15 K, bond dissociation enthalpies in kJ/mol, machine-learned potential, ±2 kJ/mol):

CC(=O)NCOc1cccc(S(C)(=O)=O)c1 + hydrogen ([H][H]) → COc1cccc(S(C)(=O)=O)c1 + acetamide (CC(N)=O); broken C-N in CC(=O)NCOc1cccc(S(C)(=O)=O)c1 408.5, H-H in hydrogen ([H][H]) 435.4; formed C-H in COc1cccc(S(C)(=O)=O)c1 411.3, N-H in acetamide (CC(N)=O) 466.9; ΔH 843.9 - 878.2 = -34.3 kJ/mol

CC(=O)NCOc1cccc(S)c1 + methane (C) → methanethiol (CS) + CC(=O)NCOc1ccccc1; broken S-C in CC(=O)NCOc1cccc(S)c1 370.1, C-H in methane (C) 438.0; formed S-C in methanethiol (CS) 311.1, C-H in CC(=O)NCOc1ccccc1 470.4; ΔH 808.1 - 781.5 = 26.6 kJ/mol

CC(=O)Nc1cccc(OCC2CC2)c1 + hydrogen ([H][H]) → COc1cccc(NC(C)=O)c1 + cyclopropane (C1CC1); broken C-C in CC(=O)Nc1cccc(OCC2CC2)c1 408.3, H-H in hydrogen ([H][H]) 435.4; formed C-H in COc1cccc(NC(C)=O)c1 410.1, C-H in cyclopropane (C1CC1) 454.7; ΔH 843.7 - 864.8 = -21.1 kJ/mol

CC(=O)Nc1cccc(OCF)c1 + hydrogen ([H][H]) → fluoromethane (CF) + CC(=O)Nc1cccc(O)c1; broken C-O in CC(=O)Nc1cccc(OCF)c1 308.6, H-H in hydrogen ([H][H]) 435.4; formed C-H in fluoromethane (CF) 422.7, O-H in CC(=O)Nc1cccc(O)c1 369.9; ΔH 744.0 - 792.6 = -48.6 kJ/mol